**Reaction energies (computed, isolated molecules, 298.15 K, ±0.04 eV)**

| reaction | type | heat of reaction (eV) | ΔG (eV) |
| --- | --- | --- | --- |
| O=S(=O)(NCCl)C(F)Cl + Cl → O=S(=O)(CF)NCCl + ClCl | reverse of the chlorination of a saturated carbon | 1.088 | 1.056 |
| O=[N+]([O-])c1ccc(OCC2CC2)cc1Cl + O → Clc1cccc(OCC2CC2)c1 + O[N+](=O)[O-] | reverse of the nitration of the aromatic ring with nitric acid | 1.040 | 0.972 |
| N#CCC(=O)c1cccc(C2CC2)c1[N+](=O)[O-] + O → N#CCC(=O)c1cccc(C2CC2)c1 + O[N+](=O)[O-] | reverse of the nitration of the aromatic ring with nitric acid | 0.950 | 0.871 |